**Geometry of CC(=O)N/C=C/C=[N+]=[N-], C5H7N3O, calculated (isolated molecules, Å, at the energy minimum)**

Rotational constants (GHz): 8.010, 0.521, 0.491

16
CC(=O)N/C=C/C=[N+]=[N-]
H -0.109 0.004 2.121
H -1.244 0.748 0.064
C 1.724 -1.143 2.113
H 2.524 -1.633 1.583
N 1.823 -1.279 4.549
N -0.522 0.328 -0.494
C -1.791 1.196 -2.378
C 0.636 -0.443 1.473
H -2.577 1.319 -1.636
H -1.452 2.180 -2.697
O 0.229 -0.066 -2.594
H -2.185 0.679 -3.247
C -0.606 0.423 -1.859
H 1.241 -0.759 -0.548
C 0.526 -0.336 0.141
N 1.782 -1.218 3.410